**Bond dissociation enthalpies (computed, isolated molecules, 298.15 K, ±0.5 kcal/mol)**

CCc1ccncc1CO:

bond,radicals formed,bond dissociation enthalpy (kcal/mol)
C-H,CCc1[c]cncc1CO + hydrogen atom ([H]),112.9
C-H,CCc1c[c]ncc1CO + hydrogen atom ([H]),107.4
C-H,CCc1ccn[c]c1CO + hydrogen atom ([H]),106.9
O-H,CCc1ccncc1C[O] + hydrogen atom ([H]),105.8
C-C,ethyl radical ([CH2]C) + OCc1[c]ccnc1,102.8
C-H,[CH2]Cc1ccncc1CO + hydrogen atom ([H]),102.3
C-C,CCc1[c]cncc1 + [CH2]O,99.4
C-H,C[CH]c1ccncc1CO + hydrogen atom ([H]),87.8
C-H,CCc1ccncc1[CH]O + hydrogen atom ([H]),84.3
C-O,[CH2]c1cnccc1CC + hydroxyl radical ([OH]),81.5
C-C,methyl radical ([CH3]) + [CH2]c1ccncc1CO,78.3

CCc1ccncc1Cc1ccccc1:

bond,radicals formed,bond dissociation enthalpy (kcal/mol)
C-H,CCc1ccncc1Cc1cc[c]cc1 + hydrogen atom ([H]),112.9
C-H,CCc1[c]cncc1Cc1ccccc1 + hydrogen atom ([H]),112.7
C-H,CCc1ccncc1Cc1c[c]ccc1 + hydrogen atom ([H]),112.6
C-H,CCc1ccncc1Cc1[c]cccc1 + hydrogen atom ([H]),112.5
C-H,CCc1c[c]ncc1Cc1ccccc1 + hydrogen atom ([H]),107.5
C-H,CCc1ccn[c]c1Cc1ccccc1 + hydrogen atom ([H]),106.9
C-C,ethyl radical ([CH2]C) + [c]1ccncc1Cc1ccccc1,103.2
C-H,[CH2]Cc1ccncc1Cc1ccccc1 + hydrogen atom ([H]),101.7
C-C,CCc1[c]cncc1 + benzyl radical ([CH2]c1ccccc1),91.9
C-C,[CH2]c1cnccc1CC + phenyl radical ([c]1ccccc1),91.7
C-H,C[CH]c1ccncc1Cc1ccccc1 + hydrogen atom ([H]),88.4
C-H,CCc1ccncc1[CH]c1ccccc1 + hydrogen atom ([H]),84.5
C-C,methyl radical ([CH3]) + [CH2]c1ccncc1Cc1ccccc1,78.9

CCc1ccncc1Cl:

bond,radicals formed,bond dissociation enthalpy (kcal/mol)
C-H,CCc1[c]cncc1Cl + hydrogen atom ([H]),112.9
C-H,CCc1ccn[c]c1Cl + hydrogen atom ([H]),108.4
C-H,CCc1c[c]ncc1Cl + hydrogen atom ([H]),108.1
C-C,ethyl radical ([CH2]C) + Clc1[c]ccnc1,104.9
C-H,[CH2]Cc1ccncc1Cl + hydrogen atom ([H]),102.3
C-Cl,CCc1[c]cncc1 + chlorine atom ([Cl]),97.2
C-H,C[CH]c1ccncc1Cl + hydrogen atom ([H]),88.2
C-C,methyl radical ([CH3]) + [CH2]c1ccncc1Cl,78.9

CCc1ccncc1F:

bond,radicals formed,bond dissociation enthalpy (kcal/mol)
C-F,CCc1[c]cncc1 + fluorine atom ([F]),125.8
C-H,CCc1[c]cncc1F + hydrogen atom ([H]),113.0
C-H,CCc1c[c]ncc1F + hydrogen atom ([H]),108.3
C-H,CCc1ccn[c]c1F + hydrogen atom ([H]),108.1
C-C,ethyl radical ([CH2]C) + Fc1[c]ccnc1,105.3
C-H,[CH2]Cc1ccncc1F + hydrogen atom ([H]),102.4
C-H,C[CH]c1ccncc1F + hydrogen atom ([H]),88.2
C-C,methyl radical ([CH3]) + [CH2]c1ccncc1F,78.9

CCc1ccncc1N:

bond,radicals formed,bond dissociation enthalpy (kcal/mol)
C-H,CCc1[c]cncc1N + hydrogen atom ([H]),112.3
C-H,CCc1c[c]ncc1N + hydrogen atom ([H]),108.2
C-H,CCc1ccn[c]c1N + hydrogen atom ([H]),106.3
C-N,CCc1[c]cncc1 + amino radical ([NH2]),104.0
C-C,ethyl radical ([CH2]C) + Nc1[c]ccnc1,102.7
C-H,[CH2]Cc1ccncc1N + hydrogen atom ([H]),100.7
N-H,CCc1ccncc1[NH] + hydrogen atom ([H]),90.2
C-H,C[CH]c1ccncc1N + hydrogen atom ([H]),87.4
C-C,methyl radical ([CH3]) + [CH2]c1ccncc1N,77.5

CCc1ccncc1N(C)C:

bond,radicals formed,bond dissociation enthalpy (kcal/mol)
C-H,CCc1[c]cncc1N(C)C + hydrogen atom ([H]),111.7
C-H,CCc1c[c]ncc1N(C)C + hydrogen atom ([H]),107.5
C-H,CCc1ccn[c]c1N(C)C + hydrogen atom ([H]),105.4
C-H,[CH2]Cc1ccncc1N(C)C + hydrogen atom ([H]),101.1
C-C,ethyl radical ([CH2]C) + CN(C)c1[c]ccnc1,98.9
C-N,CCc1[c]cncc1 + C[N]C,92.5
C-H,[CH2]N(C)c1cnccc1CC + hydrogen atom ([H]),91.8
C-H,C[CH]c1ccncc1N(C)C + hydrogen atom ([H]),86.7
C-C,methyl radical ([CH3]) + [CH2]c1ccncc1N(C)C,77.0
C-N,CCc1ccncc1[N]C + methyl radical ([CH3]),67.4

CCc1ccncc1NC(C)=O:

bond,radicals formed,bond dissociation enthalpy (kcal/mol)
C-H,CCc1[c]cncc1NC(C)=O + hydrogen atom ([H]),112.5
C-N,CCc1[c]cncc1 + CC([NH])=O,108.1
C-H,CCc1c[c]ncc1NC(C)=O + hydrogen atom ([H]),107.9
C-H,CCc1ccn[c]c1NC(C)=O + hydrogen atom ([H]),106.8
C-C,ethyl radical ([CH2]C) + CC(=O)Nc1[c]ccnc1,101.5
C-H,[CH2]Cc1ccncc1NC(C)=O + hydrogen atom ([H]),100.6
C-H,[CH2]C(=O)Nc1cnccc1CC + hydrogen atom ([H]),98.1
N-H,CCc1ccncc1[N]C(C)=O + hydrogen atom ([H]),94.6
C-H,C[CH]c1ccncc1NC(C)=O + hydrogen atom ([H]),88.2
C-C,CCc1ccncc1N[C]=O + methyl radical ([CH3]),88.2
C-N,CCc1ccncc1[NH] + acetyl radical (C[C]=O),80.7
C-C,methyl radical ([CH3]) + [CH2]c1ccncc1NC(C)=O,78.5

CCc1ccncc1O:

bond,radicals formed,bond dissociation enthalpy (kcal/mol)
C-H,CCc1[c]cncc1O + hydrogen atom ([H]),112.9
C-O,CCc1[c]cncc1 + hydroxyl radical ([OH]),111.5
C-H,CCc1c[c]ncc1O + hydrogen atom ([H]),108.3
C-H,CCc1ccn[c]c1O + hydrogen atom ([H]),106.0
C-C,ethyl radical ([CH2]C) + Oc1[c]ccnc1,103.7
C-H,[CH2]Cc1ccncc1O + hydrogen atom ([H]),102.2
C-H,C[CH]c1ccncc1O + hydrogen atom ([H]),87.8
O-H,CCc1ccncc1[O] + hydrogen atom ([H]),86.7
C-C,methyl radical ([CH3]) + [CH2]c1ccncc1O,78.2